Effects of one substituent, computed (gas phase, 298.15 K, ±1.9 kJ/mol)

Deprotonation enthalpy:

substituent: molecule; product; deprotonation enthalpy (kJ/mol)
- methylsulfonyl: CS(=O)(=O)CS(C)(=O)=O; [CH2-]S(=O)(=O)CS(C)(=O)=O; 1476
- fluoro: CS(=O)(=O)CF; [CH2-]S(=O)(=O)CF; 1504
- mercapto: CS(=O)(=O)CS; [CH2-]S(=O)(=O)CS; 1512
- fluoromethyl: CS(=O)(=O)CCF; [CH2-]S(=O)(=O)CCF; 1514
- propargyl: C#CCCS(C)(=O)=O; C#CCCS([CH2-])(=O)=O; 1516

- 4-nitrophenyl: O=C(O)Cc1ccc([N+](=O)[O-])cc1; O=C(O)[CH-]c1ccc([N+](=O)[O-])cc1; 1388
- 4-fluorophenyl: O=C(O)Cc1ccc(F)cc1; O=C(O)[CH-]c1ccc(F)cc1; 1456
- trifluoromethyl: O=C(O)CC(F)(F)F; O=C(O)[CH-]C(F)(F)F; 1459
- vinyl: C=CCC(=O)O; C=C[CH-]C(=O)O; 1479
- phenoxy: O=C(O)COc1ccccc1; O=C(O)[CH-]Oc1ccccc1; 1506

Hydrolysis of the C(=O)-N bond with O:

substituent: molecule; product; reaction enthalpy (kJ/mol)
- phenoxy: O=C(O)N(Oc1ccccc1)[N+](=O)[O-]; O=C(O)O + O=[N+]([O-])NOc1ccccc1; -40
- propynyl: CC#CN(C(=O)O)[N+](=O)[O-]; CC#CN[N+](=O)[O-] + O=C(O)O; -30
- silyl: O=C(O)N([SiH3])[N+](=O)[O-]; O=C(O)O + O=[N+]([O-])N[SiH3]; -25
- 4-chlorophenyl: O=C(O)N(c1ccc(Cl)cc1)[N+](=O)[O-]; O=C(O)O + O=[N+]([O-])Nc1ccc(Cl)cc1; -25
- methoxymethyl: COCN(C(=O)O)[N+](=O)[O-]; COCN[N+](=O)[O-] + O=C(O)O; -19